## Calculated bond dissociation enthalpy by substituent (isolated molecules, 298.15 K, from a machine-learned potential, ±0.03 eV)

substituent	molecule	product	bond dissociation enthalpy (eV)
bromo	CC(CBr)OC(=O)CC(F)(F)F	C[C](CBr)OC(=O)CC(F)(F)F + [H]	4.148
dimethylphosphino	CC(CP(C)C)OC(=O)CC(F)(F)F	C[C](CP(C)C)OC(=O)CC(F)(F)F + [H]	4.260
phenyl	CC(Cc1ccccc1)OC(=O)CC(F)(F)F	C[C](Cc1ccccc1)OC(=O)CC(F)(F)F + [H]	4.291
phenoxy	CC(COc1ccccc1)OC(=O)CC(F)(F)F	C[C](COc1ccccc1)OC(=O)CC(F)(F)F + [H]	4.300
H	CC(C)OC(=O)CC(F)(F)F	C[C](C)OC(=O)CC(F)(F)F + [H]	4.318
allyl	C=CCCC(C)OC(=O)CC(F)(F)F	C=CCC[C](C)OC(=O)CC(F)(F)F + [H]	4.347
cyclopropyl	CC(CC1CC1)OC(=O)CC(F)(F)F	C[C](CC1CC1)OC(=O)CC(F)(F)F + [H]	4.358
chloromethyl	CC(CCCl)OC(=O)CC(F)(F)F	C[C](CCCl)OC(=O)CC(F)(F)F + [H]	4.367

substituent	molecule	product	bond dissociation enthalpy (eV)
dimethylamino	CC(C)c1ccc2cccc(N(C)C)c2c1	CC(C)c1[c]cc2cccc(N(C)C)c2c1 + [H]	4.854
hydroxymethyl	CC(C)c1ccc2cccc(CO)c2c1	CC(C)c1[c]cc2cccc(CO)c2c1 + [H]	4.857
amino	CC(C)c1ccc2cccc(N)c2c1	CC(C)c1[c]cc2cccc(N)c2c1 + [H]	4.857
acetyl	CC(=O)c1cccc2ccc(C(C)C)cc12	CC(=O)c1cccc2c[c]c(C(C)C)cc12 + [H]	4.857
fluoro	CC(C)c1ccc2cccc(F)c2c1	CC(C)c1[c]cc2cccc(F)c2c1 + [H]	4.859
bromo	CC(C)c1ccc2cccc(Br)c2c1	CC(C)c1[c]cc2cccc(Br)c2c1 + [H]	4.865
acetamido	CC(=O)Nc1cccc2ccc(C(C)C)cc12	CC(=O)Nc1cccc2c[c]c(C(C)C)cc12 + [H]	4.868
cyano	CC(C)c1ccc2cccc(C#N)c2c1	CC(C)c1[c]cc2cccc(C#N)c2c1 + [H]	4.868

substituent	molecule	product	bond dissociation enthalpy (eV)
methylthio	CSc1cccc(C(=O)CC(=O)O)c1	CSc1c[c]cc(C(=O)CC(=O)O)c1 + [H]	4.901
isopropyl	CC(C)c1cccc(C(=O)CC(=O)O)c1	CC(C)c1c[c]cc(C(=O)CC(=O)O)c1 + [H]	4.904
acetamido	CC(=O)Nc1cccc(C(=O)CC(=O)O)c1	CC(=O)Nc1c[c]cc(C(=O)CC(=O)O)c1 + [H]	4.911
bromo	O=C(O)CC(=O)c1cccc(Br)c1	O=C(O)CC(=O)c1c[c]cc(Br)c1 + [H]	4.913
ethynyl	C#Cc1cccc(C(=O)CC(=O)O)c1	C#Cc1c[c]cc(C(=O)CC(=O)O)c1 + [H]	4.916
fluoro	O=C(O)CC(=O)c1cccc(F)c1	O=C(O)CC(=O)c1c[c]cc(F)c1 + [H]	4.921
cyano	N#Cc1cccc(C(=O)CC(=O)O)c1	N#Cc1c[c]cc(C(=O)CC(=O)O)c1 + [H]	4.923
nitro	O=C(O)CC(=O)c1cccc([N+](=O)[O-])c1	O=C(O)CC(=O)c1c[c]cc([N+](=O)[O-])c1 + [H]	4.931